## Effects of one substituent, computed (isolated molecules, 298.15 K)

### Bond dissociation enthalpy (±3 kJ/mol)

{"substituent": "dimethylamino", "molecule": "CN(C)c1ccccc1Cc1ccccc1", "product": "CN(C)c1c[c]ccc1Cc1ccccc1 + [H]", "bond_dissociation_enthalpy_kj_per_mol": 469.9}
{"substituent": "aminomethyl", "molecule": "NCc1ccccc1Cc1ccccc1", "product": "NCc1c[c]ccc1Cc1ccccc1 + [H]", "bond_dissociation_enthalpy_kj_per_mol": 470.3}
{"substituent": "tert-butyl", "molecule": "CC(C)(C)c1ccccc1Cc1ccccc1", "product": "CC(C)(C)c1c[c]ccc1Cc1ccccc1 + [H]", "bond_dissociation_enthalpy_kj_per_mol": 470.7}
{"substituent": "isopropyl", "molecule": "CC(C)c1ccccc1Cc1ccccc1", "product": "CC(C)c1c[c]ccc1Cc1ccccc1 + [H]", "bond_dissociation_enthalpy_kj_per_mol": 470.9}
{"substituent": "methoxy", "molecule": "COc1ccccc1Cc1ccccc1", "product": "COc1c[c]ccc1Cc1ccccc1 + [H]", "bond_dissociation_enthalpy_kj_per_mol": 471.0}
{"substituent": "amino", "molecule": "Nc1ccccc1Cc1ccccc1", "product": "Nc1c[c]ccc1Cc1ccccc1 + [H]", "bond_dissociation_enthalpy_kj_per_mol": 471.1}
{"substituent": "cyclopropyl", "molecule": "c1ccc(Cc2ccccc2C2CC2)cc1", "product": "[c]1ccc(Cc2ccccc2)c(C2CC2)c1 + [H]", "bond_dissociation_enthalpy_kj_per_mol": 471.3}
{"substituent": "ethyl", "molecule": "CCc1ccccc1Cc1ccccc1", "product": "CCc1c[c]ccc1Cc1ccccc1 + [H]", "bond_dissociation_enthalpy_kj_per_mol": 471.3}
{"substituent": "methyl", "molecule": "Cc1ccccc1Cc1ccccc1", "product": "Cc1c[c]ccc1Cc1ccccc1 + [H]", "bond_dissociation_enthalpy_kj_per_mol": 471.5}
{"substituent": "vinyl", "molecule": "C=Cc1ccccc1Cc1ccccc1", "product": "C=Cc1c[c]ccc1Cc1ccccc1 + [H]", "bond_dissociation_enthalpy_kj_per_mol": 471.7}
{"substituent": "acetamido", "molecule": "CC(=O)Nc1ccccc1Cc1ccccc1", "product": "CC(=O)Nc1c[c]ccc1Cc1ccccc1 + [H]", "bond_dissociation_enthalpy_kj_per_mol": 471.7}
{"substituent": "hydroxy", "molecule": "Oc1ccccc1Cc1ccccc1", "product": "Oc1c[c]ccc1Cc1ccccc1 + [H]", "bond_dissociation_enthalpy_kj_per_mol": 471.8}
{"substituent": "methylthio", "molecule": "CSc1ccccc1Cc1ccccc1", "product": "CSc1c[c]ccc1Cc1ccccc1 + [H]", "bond_dissociation_enthalpy_kj_per_mol": 471.8}
{"substituent": "hydroxymethyl", "molecule": "OCc1ccccc1Cc1ccccc1", "product": "OCc1c[c]ccc1Cc1ccccc1 + [H]", "bond_dissociation_enthalpy_kj_per_mol": 472.0}
{"substituent": "H", "molecule": "c1ccc(Cc2ccccc2)cc1", "product": "[c]1ccc(Cc2ccccc2)cc1 + [H]", "bond_dissociation_enthalpy_kj_per_mol": 472.2}
{"substituent": "mercapto", "molecule": "Sc1ccccc1Cc1ccccc1", "product": "Sc1c[c]ccc1Cc1ccccc1 + [H]", "bond_dissociation_enthalpy_kj_per_mol": 472.5}
{"substituent": "bromo", "molecule": "Brc1ccccc1Cc1ccccc1", "product": "Brc1c[c]ccc1Cc1ccccc1 + [H]", "bond_dissociation_enthalpy_kj_per_mol": 472.9}
{"substituent": "carbamoyl", "molecule": "NC(=O)c1ccccc1Cc1ccccc1", "product": "NC(=O)c1c[c]ccc1Cc1ccccc1 + [H]", "bond_dissociation_enthalpy_kj_per_mol": 472.9}
{"substituent": "acetyl", "molecule": "CC(=O)c1ccccc1Cc1ccccc1", "product": "CC(=O)c1c[c]ccc1Cc1ccccc1 + [H]", "bond_dissociation_enthalpy_kj_per_mol": 473.0}
{"substituent": "acetoxy", "molecule": "CC(=O)Oc1ccccc1Cc1ccccc1", "product": "CC(=O)Oc1c[c]ccc1Cc1ccccc1 + [H]", "bond_dissociation_enthalpy_kj_per_mol": 473.2}
{"substituent": "chloro", "molecule": "Clc1ccccc1Cc1ccccc1", "product": "Clc1c[c]ccc1Cc1ccccc1 + [H]", "bond_dissociation_enthalpy_kj_per_mol": 473.3}
{"substituent": "ethynyl", "molecule": "C#Cc1ccccc1Cc1ccccc1", "product": "C#Cc1c[c]ccc1Cc1ccccc1 + [H]", "bond_dissociation_enthalpy_kj_per_mol": 473.4}
{"substituent": "methoxycarbonyl", "molecule": "COC(=O)c1ccccc1Cc1ccccc1", "product": "COC(=O)c1c[c]ccc1Cc1ccccc1 + [H]", "bond_dissociation_enthalpy_kj_per_mol": 473.4}
{"substituent": "fluoro", "molecule": "Fc1ccccc1Cc1ccccc1", "product": "Fc1c[c]ccc1Cc1ccccc1 + [H]", "bond_dissociation_enthalpy_kj_per_mol": 473.6}
{"substituent": "carboxy", "molecule": "O=C(O)c1ccccc1Cc1ccccc1", "product": "O=C(O)c1c[c]ccc1Cc1ccccc1 + [H]", "bond_dissociation_enthalpy_kj_per_mol": 474.0}
{"substituent": "formyl", "molecule": "O=Cc1ccccc1Cc1ccccc1", "product": "O=Cc1c[c]ccc1Cc1ccccc1 + [H]", "bond_dissociation_enthalpy_kj_per_mol": 474.1}
{"substituent": "methylsulfonyl", "molecule": "CS(=O)(=O)c1ccccc1Cc1ccccc1", "product": "CS(=O)(=O)c1c[c]ccc1Cc1ccccc1 + [H]", "bond_dissociation_enthalpy_kj_per_mol": 474.5}
{"substituent": "trifluoromethyl", "molecule": "FC(F)(F)c1ccccc1Cc1ccccc1", "product": "FC(F)(F)c1c[c]ccc1Cc1ccccc1 + [H]", "bond_dissociation_enthalpy_kj_per_mol": 475.0}
{"substituent": "cyano", "molecule": "N#Cc1ccccc1Cc1ccccc1", "product": "N#Cc1c[c]ccc1Cc1ccccc1 + [H]", "bond_dissociation_enthalpy_kj_per_mol": 475.4}
{"substituent": "nitro", "molecule": "O=[N+]([O-])c1ccccc1Cc1ccccc1", "product": "O=[N+]([O-])c1c[c]ccc1Cc1ccccc1 + [H]", "bond_dissociation_enthalpy_kj_per_mol": 475.9}

### Deprotonation enthalpy (±1.8 kJ/mol)

{"substituent": "nitro", "molecule": "O=C(C[N+](=O)[O-])NCBr", "product": "O=C([CH-][N+](=O)[O-])NCBr", "deprotonation_enthalpy_kj_per_mol": 1350.2}
{"substituent": "azidocarbonyl", "molecule": "[N-]=[N+]=NC(=O)CC(=O)NCBr", "product": "[N-]=[N+]=NC(=O)[CH-]C(=O)NCBr", "deprotonation_enthalpy_kj_per_mol": 1352.5}
{"substituent": "formyl", "molecule": "O=CCC(=O)NCBr", "product": "O=C[CH-]C(=O)NCBr", "deprotonation_enthalpy_kj_per_mol": 1367.9}
{"substituent": "acetyl", "molecule": "CC(=O)CC(=O)NCBr", "product": "CC(=O)[CH-]C(=O)NCBr", "deprotonation_enthalpy_kj_per_mol": 1382.1}
{"substituent": "carboxy", "molecule": "O=C(O)CC(=O)NCBr", "product": "O=C(O)[CH-]C(=O)NCBr", "deprotonation_enthalpy_kj_per_mol": 1385.5}
{"substituent": "cyano", "molecule": "N#CCC(=O)NCBr", "product": "N#C[CH-]C(=O)NCBr", "deprotonation_enthalpy_kj_per_mol": 1391.2}
{"substituent": "methylsulfonyl", "molecule": "CS(=O)(=O)CC(=O)NCBr", "product": "CS(=O)(=O)[CH-]C(=O)NCBr", "deprotonation_enthalpy_kj_per_mol": 1396.9}
{"substituent": "methoxycarbonyl", "molecule": "COC(=O)CC(=O)NCBr", "product": "COC(=O)[CH-]C(=O)NCBr", "deprotonation_enthalpy_kj_per_mol": 1398.1}
{"substituent": "carbamoyl", "molecule": "NC(=O)CC(=O)NCBr", "product": "NC(=O)[CH-]C(=O)NCBr", "deprotonation_enthalpy_kj_per_mol": 1410.5}
{"substituent": "nitroamino", "molecule": "O=C(CN[N+](=O)[O-])NCBr", "product": "O=C([CH-]N[N+](=O)[O-])NCBr", "deprotonation_enthalpy_kj_per_mol": 1431.4}
{"substituent": "ethynyl", "molecule": "C#CCC(=O)NCBr", "product": "C#C[CH-]C(=O)NCBr", "deprotonation_enthalpy_kj_per_mol": 1438.2}
{"substituent": "dimethylphosphoryl", "molecule": "CP(C)(=O)CC(=O)NCBr", "product": "CP(C)(=O)[CH-]C(=O)NCBr", "deprotonation_enthalpy_kj_per_mol": 1441.1}
{"substituent": "trifluoromethyl", "molecule": "O=C(CC(F)(F)F)NCBr", "product": "O=C([CH-]C(F)(F)F)NCBr", "deprotonation_enthalpy_kj_per_mol": 1442.9}
{"substituent": "vinyl", "molecule": "C=CCC(=O)NCBr", "product": "C=C[CH-]C(=O)NCBr", "deprotonation_enthalpy_kj_per_mol": 1453.9}
{"substituent": "phenyl", "molecule": "O=C(Cc1ccccc1)NCBr", "product": "O=C([CH-]c1ccccc1)NCBr", "deprotonation_enthalpy_kj_per_mol": 1456.6}
{"substituent": "mercapto", "molecule": "O=C(CS)NCBr", "product": "O=C([CH-]S)NCBr", "deprotonation_enthalpy_kj_per_mol": 1459.9}
{"substituent": "methylthio", "molecule": "CSCC(=O)NCBr", "product": "CS[CH-]C(=O)NCBr", "deprotonation_enthalpy_kj_per_mol": 1467.4}
{"substituent": "bromo", "molecule": "O=C(CBr)NCBr", "product": "O=C([CH-]Br)NCBr", "deprotonation_enthalpy_kj_per_mol": 1473.7}
{"substituent": "acetamido", "molecule": "CC(=O)NCC(=O)NCBr", "product": "CC(=O)N[CH-]C(=O)NCBr", "deprotonation_enthalpy_kj_per_mol": 1474.9}
{"substituent": "chloro", "molecule": "O=C(CCl)NCBr", "product": "O=C([CH-]Cl)NCBr", "deprotonation_enthalpy_kj_per_mol": 1476.9}
{"substituent": "fluoromethyl", "molecule": "O=C(CCF)NCBr", "product": "O=C([CH-]CF)NCBr", "deprotonation_enthalpy_kj_per_mol": 1477.1}
{"substituent": "acetoxy", "molecule": "CC(=O)OCC(=O)NCBr", "product": "CC(=O)O[CH-]C(=O)NCBr", "deprotonation_enthalpy_kj_per_mol": 1491.9}

### Loss of water (±4 kJ/mol)

{"substituent": "amino", "molecule": "NC(CO)Cc1ccc(F)cc1", "product": "C=C(N)Cc1ccc(F)cc1 + O", "reaction_enthalpy_kj_per_mol": 17.2}
{"substituent": "benzyl", "molecule": "OCC(Cc1ccccc1)Cc1ccc(F)cc1", "product": "C=C(Cc1ccccc1)Cc1ccc(F)cc1 + O", "reaction_enthalpy_kj_per_mol": 26.7}
{"substituent": "tert-butyl", "molecule": "CC(C)(C)C(CO)Cc1ccc(F)cc1", "product": "C=C(Cc1ccc(F)cc1)C(C)(C)C + O", "reaction_enthalpy_kj_per_mol": 27.0}
{"substituent": "phenyl", "molecule": "OCC(Cc1ccc(F)cc1)c1ccccc1", "product": "C=C(Cc1ccc(F)cc1)c1ccccc1 + O", "reaction_enthalpy_kj_per_mol": 30.3}
{"substituent": "H", "molecule": "OCCCc1ccc(F)cc1", "product": "C=CCc1ccc(F)cc1 + O", "reaction_enthalpy_kj_per_mol": 38.3}
{"substituent": "methoxycarbonyl", "molecule": "COC(=O)C(CO)Cc1ccc(F)cc1", "product": "C=C(Cc1ccc(F)cc1)C(=O)OC + O", "reaction_enthalpy_kj_per_mol": 38.8}
{"substituent": "chloro", "molecule": "OCC(Cl)Cc1ccc(F)cc1", "product": "C=C(Cl)Cc1ccc(F)cc1 + O", "reaction_enthalpy_kj_per_mol": 42.1}